Computed geometry (gas phase, Å, at the energy minimum)

**NNc1cccc(SCc2cscc2C(N)=O)c1CC1CCC1, C17H21N3OS2**

44
NNc1cccc(SCc2cscc2C(N)=O)c1CC1CCC1
N 3.7164 1.5949 -0.3726
N 2.5225 0.8367 -0.3875
C 1.3059 1.4628 -0.0559
C 1.1409 2.8325 -0.2445
C -0.1047 3.4202 -0.0531
C -1.1890 2.6449 0.3150
C -1.0280 1.2702 0.5142
S -2.4809 0.3406 0.9517
C -3.1161 -0.0597 -0.7193
C -2.2356 -1.0128 -1.4624
C -2.2783 -2.3692 -1.2861
S -1.0682 -3.1848 -2.1754
C -0.4675 -1.7206 -2.8067
C -1.1786 -0.6385 -2.3552
C -0.9210 0.7506 -2.8236
N 0.3827 1.0217 -3.1422
O -1.8149 1.5631 -2.9758
C 0.2228 0.6564 0.3566
C 0.4467 -0.8103 0.6089
C 1.1360 -1.1007 1.9433
C 0.2327 -0.8247 3.1701
C -0.1824 -2.3124 3.1521
C 1.0712 -2.6074 2.2963
H 3.7973 2.0850 -1.2526
H 3.6805 2.2919 0.3657
H 2.6767 -0.0160 0.1228
H 1.9754 3.4405 -0.5629
H -0.2252 4.4832 -0.2070
H -2.1671 3.0836 0.4456
H -3.2504 0.8633 -1.2753
H -4.0901 -0.5078 -0.5272
H -2.9494 -2.9217 -0.6487
H 0.3423 -1.7195 -3.5172
H 0.5614 1.9961 -3.3219
H 1.1017 0.5386 -2.6273
H 1.0319 -1.2474 -0.2066
H -0.5140 -1.3212 0.5989
H 2.1262 -0.6418 1.9859
H 0.8274 -0.5867 4.0508
H -0.5493 -0.0763 3.0559
H -1.1024 -2.4601 2.5890
H -0.2677 -2.8222 4.1086
H 1.9144 -2.9136 2.9136
H 0.9677 -3.3012 1.4623

Rotational constants (GHz): 0.254, 0.238, 0.192

**NNc1cccc([N+](=O)[O-])c1, C6H7N3O2**

18
NNc1cccc([N+](=O)[O-])c1
N -2.8509 0.6249 -0.8763
N -1.6070 0.6135 -1.5304
C -0.4618 0.2020 -0.8586
C 0.6613 -0.1930 -1.6013
C 1.8353 -0.5596 -0.9680
C 1.9330 -0.5455 0.4219
C 0.8134 -0.1550 1.1306
N 0.8814 -0.1326 2.6002
O -0.1360 0.1612 3.2118
O 1.9503 -0.4100 3.1221
C -0.3820 0.2177 0.5318
H -2.9276 -0.1611 -0.2384
H -2.9269 1.4766 -0.3380
H -1.6961 0.2378 -2.4590
H 0.6024 -0.2047 -2.6819
H 2.6865 -0.8640 -1.5592
H 2.8345 -0.8262 0.9402
H -1.2099 0.5182 1.1523

Rotational constants (GHz): 1.906, 0.808, 0.570

**NNc1cccc2cc(Cl)ccc12, C10H9ClN2**

22
NNc1cccc2cc(Cl)ccc12
N -3.5077 -0.6526 -0.1248
N -2.1427 -0.9961 -0.1853
C -1.1792 0.0142 -0.2127
C -1.4944 1.3216 -0.5101
C -0.4928 2.3159 -0.5426
C 0.8131 2.0119 -0.2771
C 1.1770 0.6721 0.0126
C 2.5257 0.3314 0.2749
C 2.8675 -0.9679 0.5330
Cl 4.5174 -1.3826 0.8539
C 1.9024 -1.9917 0.5333
C 0.5904 -1.6777 0.2832
C 0.1872 -0.3435 0.0325
H -3.6380 0.1747 0.4506
H -3.8190 -0.4289 -1.0601
H -1.9523 -1.7192 0.4864
H -2.5153 1.5993 -0.7244
H -0.7758 3.3334 -0.7726
H 1.5785 2.7751 -0.2893
H 3.2823 1.1032 0.2651
H 2.2065 -3.0107 0.7197
H -0.1307 -2.4817 0.2539

Rotational constants (GHz): 1.628, 0.401, 0.323

**NNc1cccc2cc(NO)ccc12, C10H11N3O**

25
NNc1cccc2cc(NO)ccc12
N -3.7330 -0.2867 -1.7729
N -2.7848 -0.2745 -0.7300
C -1.4251 -0.3858 -1.0377
C -0.9847 -0.8337 -2.2637
C 0.3964 -0.9482 -2.5300
C 1.3289 -0.6155 -1.5866
C 0.9111 -0.1693 -0.3071
C 1.8639 0.1659 0.6865
C 1.4583 0.5740 1.9296
N 2.3544 0.8497 2.9874
O 3.6678 1.1100 2.5146
C 0.0796 0.6530 2.2332
C -0.8556 0.3409 1.2840
C -0.4721 -0.0669 -0.0183
H -3.3639 0.1921 -2.5898
H -3.9016 -1.2488 -2.0333
H -2.9924 0.4855 -0.1054
H -1.6923 -1.1028 -3.0333
H 0.7125 -1.2988 -3.5026
H 2.3865 -0.6930 -1.7968
H 2.9162 0.1035 0.4549
H 2.0710 1.6916 3.4729
H 4.1895 0.4358 2.9556
H -0.2308 0.9423 3.2289
H -1.8997 0.3798 1.5599

Rotational constants (GHz): 1.586, 0.407, 0.326

**NNc1cccc2cc(S(N)(=O)=O)cc(Cl)c12, C10H10ClN3O2S**

27
NNc1cccc2cc(S(N)(=O)=O)cc(Cl)c12
N 4.4824 0.6258 0.3859
N 3.1206 0.5910 0.7263
C 2.1492 0.3959 -0.2419
C 2.4737 0.6115 -1.5723
C 1.5309 0.4955 -2.6031
C 0.2378 0.1634 -2.3179
C -0.1493 -0.0643 -0.9771
C -1.5049 -0.3906 -0.7294
C -1.9394 -0.6153 0.5430
S -3.6267 -1.0147 0.8424
N -4.2284 0.3706 1.4873
O -3.6661 -1.9882 1.8850
O -4.2432 -1.2316 -0.4261
C -1.0467 -0.5531 1.6255
C 0.2696 -0.2428 1.4029
Cl 1.2366 -0.2489 2.8547
C 0.7919 0.0341 0.0973
H 4.6896 -0.0783 -0.3163
H 4.6994 1.5316 -0.0086
H 2.9798 0.1405 1.6086
H 3.4822 0.8967 -1.8258
H 1.8405 0.6753 -3.6227
H -0.5076 0.0721 -3.0947
H -2.1920 -0.4661 -1.5600
H -4.8174 0.8680 0.8358
H -4.6755 0.1910 2.3741
H -1.3869 -0.7690 2.6268

Rotational constants (GHz): 0.742, 0.237, 0.187

**NNc1cccc2ccc(C(=O)Cc3c[nH]c(S(N)(=O)=O)c3)cc12, C16H16N4O3S**

40
NNc1cccc2ccc(C(=O)Cc3c[nH]c(S(N)(=O)=O)c3)cc12
N 1.5777 -0.0607 -1.3529
N 2.4880 -0.2076 -0.2553
C 2.5131 0.9418 0.5660
C 3.6622 1.6863 0.6969
C 3.7034 2.8178 1.5387
C 2.5838 3.2185 2.2184
C 1.3862 2.4696 2.1179
C 0.2174 2.8463 2.8311
C -0.9169 2.0866 2.7759
C -0.9310 0.8837 2.0252
C -2.1726 0.0629 2.0391
O -3.2174 0.5137 2.4697
C -2.1266 -1.3571 1.4981
C -2.1073 -1.3663 -0.0021
C -2.8984 -0.5992 -0.8364
N -2.5412 -0.8591 -2.1237
C -1.5211 -1.7671 -2.1304
S -0.7789 -2.2399 -3.6207
N -1.2880 -3.7389 -4.0200
O 0.6210 -2.3741 -3.3790
O -1.3113 -1.3639 -4.6131
C -1.2305 -2.1082 -0.8281
C 0.1818 0.5084 1.3068
C 1.3510 1.3032 1.3126
H 1.4121 -0.9776 -1.7491
H 1.9997 0.5128 -2.0773
H 3.4279 -0.4027 -0.5790
H 4.5431 1.4069 0.1321
H 4.6218 3.3817 1.6220
H 2.6011 4.1005 2.8442
H 0.2457 3.7470 3.4302
H -1.8111 2.3680 3.3128
H -1.2391 -1.8688 1.8708
H -3.0075 -1.8663 1.8858
H -3.6673 0.1153 -0.5992
H -2.8717 -0.3944 -2.9517
H -2.2829 -3.7941 -4.1820
H -0.9438 -4.4519 -3.3936
H -0.4555 -2.7851 -0.5084
H 0.1833 -0.3883 0.7079

Rotational constants (GHz): 0.351, 0.150, 0.113